Electron affinities of radicals (computed, gas phase, 298.15 K, from a machine-learned potential, ±0.5 kcal/mol)

radical: anion, electron affinity (kcal/mol)
[CH2]C(=O)c1csc(C(F)F)c1: [CH2-]C(=O)c1csc(C(F)F)c1, 54.1